# Reaction thermochemistry (computed, isolated molecules, 298.15 K, ±3 kJ/mol)

| reaction | ΔH (kJ/mol) |
| --- | --- |
| CC(=O)NN1CCC(Cc2ccc(Cl)cc2)CC1=O + Cl -> CC(=O)NN1CCC(Cc2ccccc2)CC1=O + ClCl | 127.3 |
| O=C(CCl)NN1CCC(Cc2ccccc2)CC1=O + Cl -> CC(=O)NN1CCC(Cc2ccccc2)CC1=O + ClCl | 105.3 |
| CC + CN(C)C1CCN(NC=O)C(=O)C1 -> CC(=O)NN1CCC(N(C)C)CC1=O + C | -40.8 |
| CC(=O)O + CN(C)C1CCN(N)C(=O)C1 -> CC(=O)NN1CCC(N(C)C)CC1=O + O | -8.7 |
| CC(=O)NN1CCC(N)C(Cl)C1=O + Cl -> CC(=O)NN1CCC(N)CC1=O + ClCl | 112.3 |
| CC + NC1CCN(NC=O)C(=O)C1 -> CC(=O)NN1CCC(N)CC1=O + C | -40.3 |